Bonds broken and formed (computed, isolated molecules, 298.15 K, bond dissociation enthalpies in kcal/mol, ±0.5 kcal/mol)

Nc1nncs1 + chlorine (ClCl) → NCl + Clc1nncs1; broken N-C in Nc1nncs1 107.7, Cl-Cl in chlorine (ClCl) 57.8; formed N-Cl in NCl 61.3, C-Cl in Clc1nncs1 93.9; ΔH 165.5 - 155.2 = 10.3 kcal/mol